## Bond lengths and angles (computed, gas phase, atoms numbered as in the SMILES, hydrogens last)

### Cn1ccc(NC(=O)c2ccccn2)n1

bond: length (Å)
C1-N2: 1.441
N2:C3: 1.348
C3:C4: 1.380
C4:C5: 1.406
C5-N6: 1.388
N6-C7: 1.353
C7=O8: 1.220
C7-C9: 1.505
C9:C10: 1.390
C10:C11: 1.387
C11:C12: 1.389
C12:C13: 1.390
C13:N14: 1.333
C5:N15: 1.331
N15:N2: 1.346
N14:C9: 1.336

angle: value (degrees)
C1-N2-C3: 128.3
C1-N2-N15: 119.4
C3-N2-N15: 112.3
N2-C3-C4: 107.6
C3-C4-C5: 103.3
C4-C5-N6: 129.7
C4-C5-N15: 112.5
N6-C5-N15: 117.7
C5-N6-C7: 125.5
N6-C7-O8: 125.2
N6-C7-C9: 113.3
O8-C7-C9: 121.5
C7-C9-C10: 118.8
C7-C9-N14: 117.5

### Cn1ccc(O)n1

bond: length (Å)
C1-N2: 1.440
N2:C3: 1.346
C3:C4: 1.380
C4:C5: 1.403
C5-O6: 1.349
C5:N7: 1.323
N7:N2: 1.353

angle: value (degrees)
C1-N2-C3: 128.5
C1-N2-N7: 119.5
C3-N2-N7: 112.1
N2-C3-C4: 107.6
C3-C4-C5: 103.3
C4-C5-O6: 125.8
C4-C5-N7: 112.8
O6-C5-N7: 121.4
C5-N7-N2: 104.2

### Cn1ccc(Oc2cc(C(=O)O)ccc2O)c1B(O)O

bond: length (Å)
C1-N2: 1.450
N2:C3: 1.356
C3:C4: 1.381
C4:C5: 1.404
C5-O6: 1.385
O6-C7: 1.383
C7:C8: 1.379
C8:C9: 1.396
C9-C10: 1.478
C10=O11: 1.206
C10-O12: 1.350
C9:C13: 1.394
C13:C14: 1.388
C14:C15: 1.388
C15-O16: 1.351
C5:C17: 1.386
C17-B18: 1.544
B18-O19: 1.366
B18-O20: 1.364
C17:N2: 1.382
C15:C7: 1.398

angle: value (degrees)
C1-N2-C3: 124.3
C1-N2-C17: 125.6
C3-N2-C17: 110.1
N2-C3-C4: 109.5
C3-C4-C5: 104.9
C4-C5-O6: 126.9
C4-C5-C17: 110.5
O6-C5-C17: 122.5
C5-O6-C7: 116.7
O6-C7-C8: 124.2
O6-C7-C15: 114.7
C8-C7-C15: 121.1
C7-C8-C9: 119.1
C8-C9-C10: 117.5